Effects of one substituent (calculated, isolated molecules, 298.15 K, machine-learned potential, ±0.5 kcal/mol):

**Addition of methanol to the carbonyl group with CO**

substituent: molecule; product; reaction enthalpy (kcal/mol)
trifluoromethyl: O=C(O)CC(=O)C(F)(F)F; COC(O)(CC(=O)O)C(F)(F)F; -19.0
difluoromethyl: O=C(O)CC(=O)C(F)F; COC(O)(CC(=O)O)C(F)F; -15.7
methoxycarbonyl: COC(=O)C(=O)CC(=O)O; COC(=O)C(O)(CC(=O)O)OC; -14.4
4-pyridyl: O=C(O)CC(=O)c1ccncc1; COC(O)(CC(=O)O)c1ccncc1; -13.8
propargyl: C#CCC(=O)CC(=O)O; C#CCC(O)(CC(=O)O)OC; -13.7
ethynyl: C#CC(=O)CC(=O)O; C#CC(O)(CC(=O)O)OC; -13.2
carboxymethyl: O=C(O)CC(=O)CC(=O)O; COC(O)(CC(=O)O)CC(=O)O; -13.0
fluoromethyl: O=C(O)CC(=O)CF; COC(O)(CF)CC(=O)O; -13.0
silyl: O=C(O)CC(=O)[SiH3]; COC(O)([SiH3])CC(=O)O; -12.0
allyl: C=CCC(=O)CC(=O)O; C=CCC(O)(CC(=O)O)OC; -12.0
hydroxymethyl: O=C(O)CC(=O)CO; COC(O)(CO)CC(=O)O; -11.9
dihydroxyboryl: O=C(O)CC(=O)B(O)O; COC(O)(CC(=O)O)B(O)O; -11.6
isopropenyl: C=C(C)C(=O)CC(=O)O; C=C(C)C(O)(CC(=O)O)OC; -10.6
cyclopropyl: O=C(O)CC(=O)C1CC1; COC(O)(CC(=O)O)C1CC1; -10.1
4-methoxyphenyl: COc1ccc(C(=O)CC(=O)O)cc1; COc1ccc(C(O)(CC(=O)O)OC)cc1; -9.9
trimethylsilyl: C[Si](C)(C)C(=O)CC(=O)O; COC(O)(CC(=O)O)[Si](C)(C)C; -9.9
2-hydroxyethyl: O=C(O)CC(=O)CCO; COC(O)(CCO)CC(=O)O; -9.5
4-methylphenyl: Cc1ccc(C(=O)CC(=O)O)cc1; COC(O)(CC(=O)O)c1ccc(C)cc1; -8.7
4-cyanophenyl: N#Cc1ccc(C(=O)CC(=O)O)cc1; COC(O)(CC(=O)O)c1ccc(C#N)cc1; -8.7
vinyl: C=CC(=O)CC(=O)O; C=CC(O)(CC(=O)O)OC; -8.5

**Bond dissociation enthalpy**

substituent: molecule; product; bond dissociation enthalpy (kcal/mol)
tert-butyl: CC(C)c1ccnc(C(C)(C)C)n1; CC(C)c1[c]cnc(C(C)(C)C)n1 + [H]; 114.2
methoxycarbonyl: COC(=O)c1nccc(C(C)C)n1; COC(=O)c1nc[c]c(C(C)C)n1 + [H]; 114.3
methyl: Cc1nccc(C(C)C)n1; Cc1nc[c]c(C(C)C)n1 + [H]; 114.3
formyl: CC(C)c1ccnc(C=O)n1; CC(C)c1[c]cnc(C=O)n1 + [H]; 114.3
vinyl: C=Cc1nccc(C(C)C)n1; C=Cc1nc[c]c(C(C)C)n1 + [H]; 114.4
ethynyl: C#Cc1nccc(C(C)C)n1; C#Cc1nc[c]c(C(C)C)n1 + [H]; 114.4
carbamoyl: CC(C)c1ccnc(C(N)=O)n1; CC(C)c1[c]cnc(C(N)=O)n1 + [H]; 114.4
cyclopropyl: CC(C)c1ccnc(C2CC2)n1; CC(C)c1[c]cnc(C2CC2)n1 + [H]; 114.5
phenyl: CC(C)c1ccnc(-c2ccccc2)n1; CC(C)c1[c]cnc(-c2ccccc2)n1 + [H]; 114.5
trifluoromethyl: CC(C)c1ccnc(C(F)(F)F)n1; CC(C)c1[c]cnc(C(F)(F)F)n1 + [H]; 114.7
nitro: CC(C)c1ccnc([N+](=O)[O-])n1; CC(C)c1[c]cnc([N+](=O)[O-])n1 + [H]; 114.7
cyano: CC(C)c1ccnc(C#N)n1; CC(C)c1[c]cnc(C#N)n1 + [H]; 114.7
bromo: CC(C)c1ccnc(Br)n1; CC(C)c1[c]cnc(Br)n1 + [H]; 114.9
chloro: CC(C)c1ccnc(Cl)n1; CC(C)c1[c]cnc(Cl)n1 + [H]; 115.1
acetoxy: CC(=O)Oc1nccc(C(C)C)n1; CC(=O)Oc1nc[c]c(C(C)C)n1 + [H]; 115.2
dimethylamino: CC(C)c1ccnc(N(C)C)n1; CC(C)c1[c]cnc(N(C)C)n1 + [H]; 115.4
methoxy: COc1nccc(C(C)C)n1; COc1nc[c]c(C(C)C)n1 + [H]; 115.5
acetamido: CC(=O)Nc1nccc(C(C)C)n1; CC(=O)Nc1nc[c]c(C(C)C)n1 + [H]; 115.6
hydroxy: CC(C)c1ccnc(O)n1; CC(C)c1[c]cnc(O)n1 + [H]; 115.7
fluoro: CC(C)c1ccnc(F)n1; CC(C)c1[c]cnc(F)n1 + [H]; 115.8

substituent: molecule; product; bond dissociation enthalpy (kcal/mol)
phenyl: CN(C)c1ccnc(-c2ccccc2)c1; CN(C)c1[c]c(-c2ccccc2)ncc1 + [H]; 110.5
ethyl: CCc1cc(N(C)C)ccn1; CCc1[c]c(N(C)C)ccn1 + [H]; 111.5
isopropyl: CC(C)c1cc(N(C)C)ccn1; CC(C)c1[c]c(N(C)C)ccn1 + [H]; 111.5
aminomethyl: CN(C)c1ccnc(CN)c1; CN(C)c1[c]c(CN)ncc1 + [H]; 111.6
benzyl: CN(C)c1ccnc(Cc2ccccc2)c1; CN(C)c1[c]c(Cc2ccccc2)ncc1 + [H]; 111.7
cyclopropyl: CN(C)c1ccnc(C2CC2)c1; CN(C)c1[c]c(C2CC2)ncc1 + [H]; 111.8
hydroxymethyl: CN(C)c1ccnc(CO)c1; CN(C)c1[c]c(CO)ncc1 + [H]; 112.2
mercapto: CN(C)c1ccnc(S)c1; CN(C)c1[c]c(S)ncc1 + [H]; 112.4
bromo: CN(C)c1ccnc(Br)c1; CN(C)c1[c]c(Br)ncc1 + [H]; 113.0
chloro: CN(C)c1ccnc(Cl)c1; CN(C)c1[c]c(Cl)ncc1 + [H]; 113.3
cyano: CN(C)c1ccnc(C#N)c1; CN(C)c1[c]c(C#N)ncc1 + [H]; 113.3
acetyl: CC(=O)c1cc(N(C)C)ccn1; CC(=O)c1[c]c(N(C)C)ccn1 + [H]; 113.7
methoxy: COc1cc(N(C)C)ccn1; COc1[c]c(N(C)C)ccn1 + [H]; 113.8
formyl: CN(C)c1ccnc(C=O)c1; CN(C)c1[c]c(C=O)ncc1 + [H]; 113.9
nitro: CN(C)c1ccnc([N+](=O)[O-])c1; CN(C)c1[c]c([N+](=O)[O-])ncc1 + [H]; 113.9
hydroxy: CN(C)c1ccnc(O)c1; CN(C)c1[c]c(O)ncc1 + [H]; 113.9
fluoro: CN(C)c1ccnc(F)c1; CN(C)c1[c]c(F)ncc1 + [H]; 114.1
carbamoyl: CN(C)c1ccnc(C(N)=O)c1; CN(C)c1[c]c(C(N)=O)ncc1 + [H]; 114.2
methylsulfonyl: CN(C)c1ccnc(S(C)(=O)=O)c1; CN(C)c1[c]c(S(C)(=O)=O)ncc1 + [H]; 114.4
carboxy: CN(C)c1ccnc(C(=O)O)c1; CN(C)c1[c]c(C(=O)O)ncc1 + [H]; 114.5